Bond dissociation enthalpy by substituent (computed, isolated molecules, 298.15 K, from a machine-learned potential, ±0.02 eV):

{"substituent": "aminomethyl", "molecule": "CC(C)NC(=S)NCN", "product": "CC(C)[N]C(=S)NCN + [H]", "bond_dissociation_enthalpy_ev": 4.221}
{"substituent": "vinyl", "molecule": "C=CNC(=S)NC(C)C", "product": "C=CNC(=S)[N]C(C)C + [H]", "bond_dissociation_enthalpy_ev": 4.164}
{"substituent": "trifluoromethoxy", "molecule": "CC(C)NC(=S)NOC(F)(F)F", "product": "CC(C)[N]C(=S)NOC(F)(F)F + [H]", "bond_dissociation_enthalpy_ev": 4.400}
{"substituent": "cyanomethyl", "molecule": "CC(C)NC(=S)NCC#N", "product": "CC(C)[N]C(=S)NCC#N + [H]", "bond_dissociation_enthalpy_ev": 4.179}
{"substituent": "bromo", "molecule": "CC(C)NC(=S)NBr", "product": "CC(C)[N]C(=S)NBr + [H]", "bond_dissociation_enthalpy_ev": 4.340}

{"substituent": "H", "molecule": "C=C(C)c1ccccc1", "product": "C=C(C)c1c[c]ccc1 + [H]", "bond_dissociation_enthalpy_ev": 4.860}
{"substituent": "trimethylsilyl", "molecule": "C=C(C)c1ccc([Si](C)(C)C)cc1", "product": "C=C(C)c1c[c]c([Si](C)(C)C)cc1 + [H]", "bond_dissociation_enthalpy_ev": 4.804}
{"substituent": "carbamoyl", "molecule": "C=C(C)c1ccc(C(N)=O)cc1", "product": "C=C(C)c1c[c]c(C(N)=O)cc1 + [H]", "bond_dissociation_enthalpy_ev": 4.799}
{"substituent": "dimethylamino", "molecule": "C=C(C)c1ccc(N(C)C)cc1", "product": "C=C(C)c1c[c]c(N(C)C)cc1 + [H]", "bond_dissociation_enthalpy_ev": 4.811}
{"substituent": "acetamido", "molecule": "C=C(C)c1ccc(NC(C)=O)cc1", "product": "C=C(C)c1c[c]c(NC(C)=O)cc1 + [H]", "bond_dissociation_enthalpy_ev": 4.887}

{"substituent": "methyl", "molecule": "CC(Cl)CC(=O)O", "product": "C[CH]CC(=O)O + [Cl]", "bond_dissociation_enthalpy_ev": 3.669}
{"substituent": "chloro", "molecule": "O=C(O)CC(Cl)Cl", "product": "O=C(O)C[CH]Cl + [Cl]", "bond_dissociation_enthalpy_ev": 3.420}
{"substituent": "4-aminophenyl", "molecule": "Nc1ccc(C(Cl)CC(=O)O)cc1", "product": "Nc1ccc([CH]CC(=O)O)cc1 + [Cl]", "bond_dissociation_enthalpy_ev": 3.111}
{"substituent": "cyclobutyl", "molecule": "O=C(O)CC(Cl)C1CCC1", "product": "O=C(O)C[CH]C1CCC1 + [Cl]", "bond_dissociation_enthalpy_ev": 3.693}
{"substituent": "carboxymethyl", "molecule": "O=C(O)CC(Cl)CC(=O)O", "product": "O=C(O)C[CH]CC(=O)O + [Cl]", "bond_dissociation_enthalpy_ev": 3.638}